## Geometry (calculated, isolated molecules, Å, at the energy minimum)

### CO[C@H](N)C(=O)NC[N+](=O)[O-], C4H9N3O4

20
CO[C@H](N)C(=O)NC[N+](=O)[O-] C4H9N3O4
H 0.1756 0.5037 -2.6697
H 1.2190 -1.6008 2.6507
C 1.4369 -1.3575 1.6171
H 0.2281 2.0441 -1.0044
O 0.4662 -2.7230 -0.0591
H -3.0497 1.9909 0.4246
C -0.1582 1.0525 -0.7499
H 2.4851 -1.1122 1.4856
C -2.2702 2.0039 -0.3299
N -0.5526 0.3961 -1.9764
O 2.0662 0.2042 -0.5402
H -2.6624 1.6545 -1.2821
O 1.9522 -3.5962 1.2612
H -1.8921 3.0227 -0.4441
N 1.2612 -2.6776 0.8606
O -1.2392 1.1469 0.1378
H -0.6708 -0.5978 -1.8137
C 0.9595 0.2861 -0.0498
H -0.3634 -0.2976 1.3691
N 0.6086 -0.3426 1.1127

Rotational constants (GHz): 2.227, 0.589, 0.579

### CC(=O)Nc1cccc2cc([N+](=O)[O-])[nH]c12, C10H9N3O3

25
CC(=O)Nc1cccc2cc([N+](=O)[O-])[nH]c12 C10H9N3O3
H -1.1810 -2.9121 2.3730
O 0.4603 -1.9786 4.3696
C 0.1064 -1.1571 2.2832
C -2.0169 -1.5498 -1.7065
O 2.0720 1.3733 0.0074
C 1.8185 3.1901 -1.5083
N 0.7504 -1.1087 3.5609
C -0.3250 -0.5027 0.2278
C -1.0864 -1.6729 0.4858
H -2.5337 -3.0792 -0.2925
H -2.6626 -1.9277 -2.4855
H 1.1460 3.5290 -2.2926
H -1.3426 0.0925 -2.9209
N 0.3793 -0.1946 1.3585
O 1.5493 -0.1975 3.7478
H 1.8802 3.9517 -0.7345
C -1.9455 -2.1954 -0.4920
H 2.8155 3.0538 -1.9197
H -0.1995 1.8754 -2.0939
N 0.2218 1.3796 -1.3282
C 1.3960 1.8941 -0.8642
C -0.4148 0.1592 -1.0078
C -0.7909 -2.0767 1.8212
H 1.1632 0.4470 1.3679
C -1.2603 -0.3926 -1.9565

Rotational constants (GHz): 0.716, 0.442, 0.276

### CP(C)c1cccc(/C=C/CO)c1, C11H15OP

28
CP(C)c1cccc(/C=C/CO)c1 C11H15OP
H 3.0397 -1.8515 1.4421
H -2.7556 -2.5918 1.3380
C -2.8243 -2.4444 0.2614
C 1.1372 -2.3451 0.5745
H 1.6961 4.5325 -1.2164
H -1.1880 -0.0746 -0.3725
H -3.0034 -1.3884 0.0575
H 2.3111 2.6518 0.9444
C 1.2858 2.8543 0.6564
H 1.3044 -3.4135 0.6144
H -0.5768 2.1214 0.0865
H -0.6918 -2.5953 -2.8448
H -2.4060 -2.9870 -2.6922
H -3.6728 -3.0205 -0.1071
C 2.1141 -1.4646 1.0394
C 0.7048 0.4192 0.4786
C -0.2623 -0.4771 0.0235
C -1.5832 -2.4325 -2.2411
H 2.6620 0.5728 1.3695
H -1.8283 -1.3699 -2.2488
C 0.4309 1.8587 0.3960
C 0.9114 4.2954 0.5428
C 1.9011 -0.0974 0.9949
H 1.0516 4.8051 1.4952
C -0.0640 -1.8603 0.0610
O 1.7452 4.9924 -0.3757
P -1.2962 -3.0756 -0.5423
H -0.1427 4.3858 0.2649

Rotational constants (GHz): 1.324, 0.290, 0.258

### COCC(=O)c1cccc(NC(C)=O)c1, C11H13NO3

28
COCC(=O)c1cccc(NC(C)=O)c1 C11H13NO3
H -1.7062 -0.9316 -2.3868
H 1.8398 -1.4468 4.3598
C -0.0740 0.7776 -3.8065
N 0.2267 0.9733 -2.4830
C -1.3241 -0.8098 0.9924
C -0.3263 0.1641 1.0599
C -0.3267 0.3465 -1.3539
C 0.1638 0.7359 -0.1114
H 0.2231 1.7587 -5.6640
O -0.1089 -1.4069 3.6546
H 0.4188 0.4351 4.4473
H 1.6751 -1.5471 2.5918
C 0.7845 1.5834 -4.7524
H -1.6994 -1.2726 1.8916
H 0.9430 1.6499 -2.2863
H 0.9311 1.4956 -0.0286
C -0.1990 -0.0031 3.6587
C -1.3263 -0.6289 -1.4261
H -1.2445 0.2437 3.8495
H 1.1025 2.5332 -4.3264
C 1.2307 -1.8474 3.5451
C 0.2311 0.6581 2.3509
O 1.0024 1.5972 2.3870
O -0.9271 0.0080 -4.2006
H 1.2136 -2.9311 3.6035
H 1.6714 1.0012 -5.0005
H -2.5834 -1.9451 -0.3143
C -1.8119 -1.1910 -0.2512

Rotational constants (GHz): 1.452, 0.270, 0.245

### CC(C)(C)[C@H]1CC[C@H](O)N1, C8H17NO

27
CC(C)(C)[C@H]1CC[C@H](O)N1 C8H17NO
H -0.7633 2.3477 -0.8750
C 2.3167 -0.1514 -0.6161
C 0.6494 -1.3032 0.6171
H -2.4196 2.2095 -0.2838
H -2.5621 0.0378 -1.5111
N 1.2054 0.7326 -0.4777
H 1.5028 1.6737 -0.2666
H 0.4119 0.6634 1.4907
C -1.3793 1.9718 -0.0587
H 2.8290 0.0197 -1.5652
H -0.2087 -1.9649 0.5273
C -1.1990 0.4640 0.1085
C 0.2608 0.1880 0.5153
H -1.8958 0.4773 2.1640
H -0.8604 0.0794 -1.9913
C 1.6672 -1.5198 -0.5057
O 3.2426 0.0742 0.4588
H -1.5083 -1.3143 -1.1135
H -2.0404 -1.0972 1.3780
C -1.5492 -0.2281 -1.2057
H 1.1733 -1.7587 -1.4478
C -2.1255 -0.0217 1.2207
H -1.1044 2.5005 0.8566
H 4.0131 -0.4805 0.3146
H 1.1161 -1.4951 1.5807
H 2.3922 -2.3011 -0.2845
H -3.1646 0.1962 0.9703

Rotational constants (GHz): 2.419, 0.886, 0.822

### CC(C)(C)[C@H]1CC[C@@H](O)N1, C8H17NO

27
CC(C)(C)[C@H]1CC[C@@H](O)N1 C8H17NO
O -0.6951 2.4365 -1.6866
H -1.3872 -2.8893 0.6097
H -0.4376 -2.4205 -1.6203
C -0.2517 -1.3765 -1.3648
H -1.2365 3.1445 0.1685
H -1.1796 -1.7437 1.9357
H -1.1027 -0.7847 -1.6976
C -1.2791 -1.8312 0.8515
H -1.7456 1.1379 0.9334
C 1.1877 -2.0092 0.5755
H 2.0753 -1.6512 0.0538
H 1.4345 0.7353 -1.0473
C -0.6202 2.3564 -0.2700
H 0.1850 0.2199 1.6698
H 1.0746 -3.0713 0.3547
H 1.3582 -1.9063 1.6492
H 0.6296 -1.0536 -1.9183
H -2.1916 -1.3203 0.5441
C 1.2856 0.9879 0.0016
C 0.8463 2.4439 0.1186
C -0.0602 -1.2421 0.1427
H -1.4313 1.8741 -1.9395
C 0.0881 0.2259 0.5753
N -1.0730 1.0551 0.1875
H 0.9270 2.7835 1.1530
H 2.2035 0.7713 0.5432
H 1.3957 3.1276 -0.5234

Rotational constants (GHz): 2.277, 0.915, 0.845